Isomers of C9H13NO2S, calculated (gas phase, 298.15 K, from a machine-learned potential, ±1 kJ/mol)

isomer: enthalpy above the lowest of these (kJ/mol)
COC/C(=N\Cc1cccs1)OC: 0.0
COC/C(=N/Cc1cccs1)OC: 13.4